**Bond dissociation enthalpy by substituent, computed (isolated molecules, 298.15 K, ±0.02 eV)**

{"substituent": "methylthio", "molecule": "CSCNC(=O)CC(N)=O", "product": "CSCN[C]=O + [CH2]C(N)=O", "bond_dissociation_enthalpy_ev": 3.763}
{"substituent": "ethynyl", "molecule": "C#CCNC(=O)CC(N)=O", "product": "C#CCN[C]=O + [CH2]C(N)=O", "bond_dissociation_enthalpy_ev": 3.771}
{"substituent": "tert-butyl", "molecule": "CC(C)(C)CNC(=O)CC(N)=O", "product": "CC(C)(C)CN[C]=O + [CH2]C(N)=O", "bond_dissociation_enthalpy_ev": 3.773}
{"substituent": "aminomethyl", "molecule": "NCCNC(=O)CC(N)=O", "product": "NCCN[C]=O + [CH2]C(N)=O", "bond_dissociation_enthalpy_ev": 3.777}
{"substituent": "formyl", "molecule": "NC(=O)CC(=O)NCC=O", "product": "[CH2]C(N)=O + O=[C]NCC=O", "bond_dissociation_enthalpy_ev": 3.789}
{"substituent": "carbamoyl", "molecule": "NC(=O)CNC(=O)CC(N)=O", "product": "NC(=O)CN[C]=O + [CH2]C(N)=O", "bond_dissociation_enthalpy_ev": 3.802}
{"substituent": "mercapto", "molecule": "NC(=O)CC(=O)NCS", "product": "[CH2]C(N)=O + O=[C]NCS", "bond_dissociation_enthalpy_ev": 3.805}
{"substituent": "bromo", "molecule": "NC(=O)CC(=O)NCBr", "product": "[CH2]C(N)=O + O=[C]NCBr", "bond_dissociation_enthalpy_ev": 3.830}

{"substituent": "ethyl", "molecule": "CCCSCCC", "product": "[CH2]CC + CCC[S]", "bond_dissociation_enthalpy_ev": 3.164}
{"substituent": "hydroxymethyl", "molecule": "CCCSCCO", "product": "[CH2]CC + OCC[S]", "bond_dissociation_enthalpy_ev": 3.191}
{"substituent": "benzyl", "molecule": "CCCSCCc1ccccc1", "product": "[CH2]CC + [S]CCc1ccccc1", "bond_dissociation_enthalpy_ev": 3.201}
{"substituent": "fluoro", "molecule": "CCCSCF", "product": "[CH2]CC + FC[S]", "bond_dissociation_enthalpy_ev": 3.215}
{"substituent": "trifluoromethyl", "molecule": "CCCSCC(F)(F)F", "product": "[CH2]CC + FC(F)(F)C[S]", "bond_dissociation_enthalpy_ev": 3.231}
{"substituent": "methoxycarbonyl", "molecule": "CCCSCC(=O)OC", "product": "[CH2]CC + COC(=O)C[S]", "bond_dissociation_enthalpy_ev": 3.265}
{"substituent": "formyl", "molecule": "CCCSCC=O", "product": "[CH2]CC + O=CC[S]", "bond_dissociation_enthalpy_ev": 3.271}
{"substituent": "nitro", "molecule": "CCCSC[N+](=O)[O-]", "product": "[CH2]CC + O=[N+]([O-])C[S]", "bond_dissociation_enthalpy_ev": 3.310}

{"substituent": "aminomethyl", "molecule": "CS(=O)(=O)c1c[nH]c2cc(CN)ccc12", "product": "CS(=O)(=O)c1c[nH]c2cc(CN)c[c]c12 + [H]", "bond_dissociation_enthalpy_ev": 4.959}
{"substituent": "H", "molecule": "CS(=O)(=O)c1c[nH]c2ccccc12", "product": "CS(=O)(=O)c1c[nH]c2ccc[c]c12 + [H]", "bond_dissociation_enthalpy_ev": 4.963}
{"substituent": "mercapto", "molecule": "CS(=O)(=O)c1c[nH]c2cc(S)ccc12", "product": "CS(=O)(=O)c1c[nH]c2cc(S)c[c]c12 + [H]", "bond_dissociation_enthalpy_ev": 4.965}
{"substituent": "hydroxy", "molecule": "CS(=O)(=O)c1c[nH]c2cc(O)ccc12", "product": "CS(=O)(=O)c1c[nH]c2cc(O)c[c]c12 + [H]", "bond_dissociation_enthalpy_ev": 4.972}
{"substituent": "acetamido", "molecule": "CC(=O)Nc1ccc2c(S(C)(=O)=O)c[nH]c2c1", "product": "CC(=O)Nc1c[c]c2c(S(C)(=O)=O)c[nH]c2c1 + [H]", "bond_dissociation_enthalpy_ev": 4.975}
{"substituent": "methoxycarbonyl", "molecule": "COC(=O)c1ccc2c(S(C)(=O)=O)c[nH]c2c1", "product": "COC(=O)c1c[c]c2c(S(C)(=O)=O)c[nH]c2c1 + [H]", "bond_dissociation_enthalpy_ev": 4.975}
{"substituent": "methylsulfonyl", "molecule": "CS(=O)(=O)c1ccc2c(S(C)(=O)=O)c[nH]c2c1", "product": "CS(=O)(=O)c1c[c]c2c(S(C)(=O)=O)c[nH]c2c1 + [H]", "bond_dissociation_enthalpy_ev": 4.985}
{"substituent": "cyano", "molecule": "CS(=O)(=O)c1c[nH]c2cc(C#N)ccc12", "product": "CS(=O)(=O)c1c[nH]c2cc(C#N)c[c]c12 + [H]", "bond_dissociation_enthalpy_ev": 4.994}